# Tautomeric equilibria, computed (gas phase, 298.15 K, from a machine-learned potential, ±0.4 kcal/mol)

tautomer A: tautomer B; ΔH (A to B) (kcal/mol); ΔG (A to B) (kcal/mol)
S=C1COC(C2CC2)=N1: Sc1coc(C2CC2)n1; -1.2; -1.8
S=c1cc(C2CC2)[nH]o1: Sc1cc(C2CC2)no1; -9.2; -10.0
S=C1CC(C2CC2)=NO1: Sc1cc(C2CC2)no1; -5.6; -6.3